**Enthalpies of isomers, calculated (isolated molecules, 298.15 K)**

C7H14N2O (±0.8 kJ/mol):

| isomer | relative enthalpy (kJ/mol) |
| --- | --- |
| NC[C@H]1CC[C@H](C(N)=O)C1 | 7 |
| NC[C@H]1CC[C@@H](C(N)=O)C1 | 0 |

C12H14O3 (±3 kJ/mol):

| isomer | relative enthalpy (kJ/mol) |
| --- | --- |
| C=C(C)COC(=O)OCc1ccccc1 | 71 |
| C=CCCOC(=O)OCc1ccccc1 | 82 |
| O=CC[C@H](CC(=O)O)Cc1ccccc1 | 0 |
| O=CCC[C@H](CC(=O)O)c1ccccc1 | 1 |

C11H16N2O (±3 kJ/mol):

| isomer | relative enthalpy (kJ/mol) |
| --- | --- |
| CC(=O)NCCc1cccc(CN)c1 | 0 |
| CC(=O)NCc1cccc(N(C)C)c1 | 42 |
| CCC(=O)Nc1cccc(N(C)C)c1 | 39 |

C12H13NO5 (±1.2 kJ/mol):

| isomer | relative enthalpy (kJ/mol) |
| --- | --- |
| CC(=O)O[C@H](C[C@H]1CO1)c1ccc([N+](=O)[O-])cc1 | 0 |
| CC(=O)O[C@H](C[C@@H]1CO1)c1ccc([N+](=O)[O-])cc1 | 0 |